**Conformers (calculated, isolated molecules, atoms numbered as in the SMILES, hydrogens last, ±0.1 kcal/mol)**

CC(C)C[C@@](CC(F)(F)F)(O[C@H](C)/C=N\O)c1cnoc1Cl

conformer,shape,energy above the lowest (kcal/mol)
1,C1-C2-C4-C5 -143°; C2-C4-C5-C6 -58°; C4-C5-C6-C7 -72°; C5-C6-C7-F8 -71°; C4-C5-O11-C12 44°,0.00
2,C1-C2-C4-C5 -96°; C2-C4-C5-C6 177°; C4-C5-C6-C7 38°; C5-C6-C7-F8 52°; C4-C5-O11-C12 -44°,1.37
3,C1-C2-C4-C5 -162°; C2-C4-C5-C6 179°; C4-C5-C6-C7 -69°; C5-C6-C7-F8 -63°; C4-C5-O11-C12 -161°,2.96
4,C1-C2-C4-C5 63°; C2-C4-C5-C6 178°; C4-C5-C6-C7 -168°; C5-C6-C7-F8 -159°; C4-C5-O11-C12 -62°,3.57
5,C1-C2-C4-C5 179°; C2-C4-C5-C6 159°; C4-C5-C6-C7 -168°; C5-C6-C7-F8 -157°; C4-C5-O11-C12 -93°,5.67

C=C[C@@H](S/C=C/C=O)[C@@H]1CO1

conformer,shape,energy above the lowest (kcal/mol)
1,C1-C2-C3-S4 119°; C2-C3-S4-C5 -57°; C3-S4-C5-C6 -174°; C5-C6-C7-O8 180°; C2-C3-C9-C10 150°,0.00
2,C1-C2-C3-S4 115°; C2-C3-S4-C5 -65°; C3-S4-C5-C6 -170°; C5-C6-C7-O8 -180°; C2-C3-C9-C10 27°,0.00
3,C1-C2-C3-S4 120°; C2-C3-S4-C5 -166°; C3-S4-C5-C6 175°; C5-C6-C7-O8 179°; C2-C3-C9-C10 -92°,0.55
4,C1-C2-C3-S4 -6°; C2-C3-S4-C5 -68°; C3-S4-C5-C6 -177°; C5-C6-C7-O8 -179°; C2-C3-C9-C10 144°,1.00

C=C[C@@H](S/C=C\C=O)[C@@H]1CO1

conformer,shape,energy above the lowest (kcal/mol)
1,C1-C2-C3-S4 120°; C2-C3-S4-C5 -58°; C3-S4-C5-C6 -177°; C5-C6-C7-O8 -1°; C2-C3-C9-C10 151°,0.00
2,C1-C2-C3-S4 115°; C2-C3-S4-C5 67°; C3-S4-C5-C6 -172°; C5-C6-C7-O8 -178°; C2-C3-C9-C10 31°,1.36
3,C1-C2-C3-S4 119°; C2-C3-S4-C5 -58°; C3-S4-C5-C6 -170°; C5-C6-C7-O8 -178°; C2-C3-C9-C10 152°,1.38
4,C1-C2-C3-S4 -5°; C2-C3-S4-C5 -68°; C3-S4-C5-C6 -178°; C5-C6-C7-O8 -180°; C2-C3-C9-C10 143°,2.40

C=C[C@@H](S/C=C\C=O)[C@H]1CO1

conformer,shape,energy above the lowest (kcal/mol)
1,C1-C2-C3-S4 -115°; C2-C3-S4-C5 58°; C3-S4-C5-C6 169°; C5-C6-C7-O8 179°; C2-C3-C9-C10 -147°,0.00
2,C1-C2-C3-S4 -122°; C2-C3-S4-C5 -166°; C3-S4-C5-C6 -180°; C5-C6-C7-O8 -180°; C2-C3-C9-C10 89°,0.67
3,C1-C2-C3-S4 117°; C2-C3-S4-C5 -59°; C3-S4-C5-C6 -169°; C5-C6-C7-O8 -177°; C2-C3-C9-C10 93°,1.05
4,C1-C2-C3-S4 116°; C2-C3-S4-C5 -72°; C3-S4-C5-C6 -164°; C5-C6-C7-O8 -178°; C2-C3-C9-C10 -158°,1.68
5,C1-C2-C3-S4 113°; C2-C3-S4-C5 57°; C3-S4-C5-C6 -169°; C5-C6-C7-O8 -178°; C2-C3-C9-C10 -146°,1.77

CNc1n[nH]c(B(O)O)c1CSc1cc2c(cn1)CCCC2

conformer,shape,energy above the lowest (kcal/mol)
1,C1-N2-C3-N4 -10°; N5-C6-B7-O8 157°; C6-B7-O8-H28 -13°; C6-B7-O9-H29 177°; C6-C10-C11-S12 122°; hydrogen bond O8-H···N18 1.82 Å,0.00
2,C1-N2-C3-N4 9°; N5-C6-B7-O8 -39°; C6-B7-O8-H28 -11°; C6-B7-O9-H29 -1°; C6-C10-C11-S12 -109°,9.48
3,C1-N2-C3-N4 -9°; N5-C6-B7-O8 5°; C6-B7-O8-H28 -177°; C6-B7-O9-H29 -174°; C6-C10-C11-S12 103°,10.86
4,C1-N2-C3-N4 -13°; N5-C6-B7-O8 2°; C6-B7-O8-H28 -179°; C6-B7-O9-H29 -178°; C6-C10-C11-S12 84°,12.61
5,C1-N2-C3-N4 147°; N5-C6-B7-O8 9°; C6-B7-O8-H28 -177°; C6-B7-O9-H29 -174°; C6-C10-C11-S12 105°,13.21

N[C@@H](CCO)C(=O)NCB(O)O

conformer,shape,energy above the lowest (kcal/mol)
1,H13-N1-C2-C3 41°; N1-C2-C3-C4 -76°; C2-C3-C4-O5 65°; C3-C4-O5-H20 178°; N1-C2-C6-O7 164°; hydrogen bond N1-H···O5 2.10 Å; hydrogen bond N8-H···N1 2.11 Å; hydrogen bond O11-H···O7 1.75 Å,0.00
2,H13-N1-C2-C3 37°; N1-C2-C3-C4 168°; C2-C3-C4-O5 51°; C3-C4-O5-H20 -79°; N1-C2-C6-O7 159°; hydrogen bond O5-H···O7 2.02 Å,1.92
3,H13-N1-C2-C3 40°; N1-C2-C3-C4 51°; C2-C3-C4-O5 56°; C3-C4-O5-H20 63°; N1-C2-C6-O7 171°; hydrogen bond O12-H···O7 1.80 Å,4.22
4,H13-N1-C2-C3 34°; N1-C2-C3-C4 169°; C2-C3-C4-O5 50°; C3-C4-O5-H20 -80°; N1-C2-C6-O7 160°; hydrogen bond O5-H···O7 2.04 Å,4.54